## Heats of reaction, calculated (isolated molecules, 298.15 K, ±0.6 kcal/mol)

reaction                                                                                                            type                                             reaction enthalpy (kcal/mol)
CNc1nnc(F)s1 + chlorine (ClCl) → Fc1nnc(NCCl)s1 + hydrogen chloride (Cl)                                            chlorination of a saturated carbon               -29.8
CNc1nnc(NO)o1 + chlorine (ClCl) → ONc1nnc(NCCl)o1 + hydrogen chloride (Cl)                                          chlorination of a saturated carbon               -29.0
CNc1nnc(S)[nH]1 + chlorine (ClCl) → Sc1nnc(NCCl)[nH]1 + hydrogen chloride (Cl)                                      chlorination of a saturated carbon               -30.8
CNc1nncc(O)n1 + nitric acid (O[N+](=O)[O-]) → CNc1nnc([N+](=O)[O-])c(O)n1 + water (O)                               nitration of the aromatic ring with nitric acid  -27.7
CNc1nncnc1C#N + methane (C) → hydrogen cyanide (C#N) + CNc1nncnc1C                                                  exchange of groups with methane                  2.0
CNc1nnnc(C)c1C(C#N)Cc1cc(NC(S)C(N)=O)sn1 + methane (C) → acetonitrile (CC#N) + CNc1nnnc(C)c1CCc1cc(NC(S)C(N)=O)sn1  exchange of groups with methane                  1.0